## Computed bond dissociation enthalpy by substituent (isolated molecules, 298.15 K, from a machine-learned potential, ±1.9 kJ/mol)

| substituent | molecule | product | bond dissociation enthalpy (kJ/mol) |
| --- | --- | --- | --- |
| methoxy | COCC(=O)CC(O)S | COCC(=O)[CH]C(O)S + [H] | 379.4 |
| H | CC(=O)CC(O)S | CC(=O)[CH]C(O)S + [H] | 383.3 |
| 4-pyridyl | O=C(Cc1ccncc1)CC(O)S | O=C([CH]C(O)S)Cc1ccncc1 + [H] | 387.2 |
| bromo | O=C(CBr)CC(O)S | O=C([CH]C(O)S)CBr + [H] | 387.5 |
| methoxymethyl | COCCC(=O)CC(O)S | COCCC(=O)[CH]C(O)S + [H] | 388.7 |
| hydroxy | O=C(CO)CC(O)S | O=C([CH]C(O)S)CO + [H] | 389.0 |